Effects of one substituent (calculated, gas phase, 298.15 K, from a machine-learned potential, ±0.5 kcal/mol)

**Addition of hydrogen cyanide to the carbonyl group with C#N**

substituent    molecule                product                     reaction enthalpy (kcal/mol)
H              COC(=O)CC=O             COC(=O)CC(O)C#N             -16.5
methyl         COC(=O)CC(C)=O          COC(=O)CC(C)(O)C#N          -14.2
benzyl         COC(=O)CC(=O)Cc1ccccc1  COC(=O)CC(O)(C#N)Cc1ccccc1  -13.9
chloromethyl   COC(=O)CC(=O)CCl        COC(=O)CC(O)(C#N)CCl        -13.9
cyanomethyl    COC(=O)CC(=O)CC#N       COC(=O)CC(O)(C#N)CC#N       -12.9
carboxymethyl  COC(=O)CC(=O)CC(=O)O    COC(=O)CC(O)(C#N)CC(=O)O    -12.8
phenyl         COC(=O)CC(=O)c1ccccc1   COC(=O)CC(O)(C#N)c1ccccc1   -11.1

**Bond dissociation enthalpy**

substituent        molecule                   product                            bond dissociation enthalpy (kcal/mol)
isopropenyl        C=C(C)C1CC=CC(=O)C1        C=C(C)[C]1CC=CC(=O)C1 + [H]        85.3
ethynyl            C#CC1CC=CC(=O)C1           C#C[C]1CC=CC(=O)C1 + [H]           87.0
4-aminophenyl      Nc1ccc(C2CC=CC(=O)C2)cc1   Nc1ccc([C]2CC=CC(=O)C2)cc1 + [H]   87.2
4-chlorophenyl     O=C1C=CCC(c2ccc(Cl)cc2)C1  O=C1C=CC[C](c2ccc(Cl)cc2)C1 + [H]  87.6
4-methoxyphenyl    COc1ccc(C2CC=CC(=O)C2)cc1  COc1ccc([C]2CC=CC(=O)C2)cc1 + [H]  87.6
4-fluorophenyl     O=C1C=CCC(c2ccc(F)cc2)C1   O=C1C=CC[C](c2ccc(F)cc2)C1 + [H]   88.0
dimethylamino      CN(C)C1CC=CC(=O)C1         CN(C)[C]1CC=CC(=O)C1 + [H]         91.3
nitro              O=C1C=CCC([N+](=O)[O-])C1  O=C1C=CC[C]([N+](=O)[O-])C1 + [H]  93.2
dimethylphosphino  CP(C)C1CC=CC(=O)C1         CP(C)[C]1CC=CC(=O)C1 + [H]         93.9
hydroxy            O=C1C=CCC(O)C1             O=C1C=CC[C](O)C1 + [H]             94.1
silyl              O=C1C=CCC([SiH3])C1        O=C1C=CC[C]([SiH3])C1 + [H]        94.1
chloro             O=C1C=CCC(Cl)C1            O=C1C=CC[C](Cl)C1 + [H]            96.1
2-oxopropyl        CC(=O)CC1CC=CC(=O)C1       CC(=O)C[C]1CC=CC(=O)C1 + [H]       96.4
methyl             CC1CC=CC(=O)C1             C[C]1CC=CC(=O)C1 + [H]             96.8
benzyl             O=C1C=CCC(Cc2ccccc2)C1     O=C1C=CC[C](Cc2ccccc2)C1 + [H]     96.9
ethyl              CCC1CC=CC(=O)C1            CC[C]1CC=CC(=O)C1 + [H]            96.9
bromo              O=C1C=CCC(Br)C1            O=C1C=CC[C](Br)C1 + [H]            97.0
hydroxymethyl      O=C1C=CCC(CO)C1            O=C1C=CC[C](CO)C1 + [H]            97.4
propargyl          C#CCC1CC=CC(=O)C1          C#CC[C]1CC=CC(=O)C1 + [H]          98.0
difluoromethyl     O=C1C=CCC(C(F)F)C1         O=C1C=CC[C](C(F)F)C1 + [H]         98.3

**Proton affinity**

substituent      molecule                    product                         proton affinity (kcal/mol)
nitro            O=[N+]([O-])c1cc(Cl)[nH]n1  O=[N+]([O-])c1cc(Cl)[nH][nH+]1  194.4
carboxy          O=C(O)c1cc(Cl)[nH]n1        O=C(O)c1cc(Cl)[nH][nH+]1        206.0
H                Clc1ccn[nH]1                Clc1cc[nH+][nH]1                209.4
methoxycarbonyl  COC(=O)c1cc(Cl)[nH]n1       COC(=O)c1cc(Cl)[nH][nH+]1       210.1
propynyl         CC#Cc1cc(Cl)[nH]n1          CC#Cc1cc(Cl)[nH][nH+]1          214.6
phenoxy          Clc1cc(Oc2ccccc2)n[nH]1     Clc1cc(Oc2ccccc2)[nH+][nH]1     216.5
amino            Nc1cc(Cl)[nH]n1             Nc1cc(Cl)[nH][nH+]1             216.8
benzyl           Clc1cc(Cc2ccccc2)n[nH]1     Clc1cc(Cc2ccccc2)[nH+][nH]1     219.2
4-aminophenyl    Nc1ccc(-c2cc(Cl)[nH]n2)cc1  Nc1ccc(-c2cc(Cl)[nH][nH+]2)cc1  221.7